A distorted molecule, calculated positions (Å) and forces (eV/Å, ±0.009). Atoms in the order of the SMILES, hydrogens last

C#C[C@@H](C=O)/C=C/C#N

Energy above the relaxed shape: 0.707 eV

C1: at (1.791, 1.308, 1.342); force (9.011, 6.135, 1.892)
C2: at (0.858, 0.688, 1.175); force (-7.462, -5.388, -1.655)
C3: at (-0.335, -0.117, 0.891); force (-0.805, 0.907, -1.512)
C4: at (-1.575, 0.774, 1.118); force (-3.385, 1.114, -0.592)
O5: at (-2.619, 0.793, 0.410); force (3.576, -0.396, 1.926)
C6: at (-0.417, -0.737, -0.528); force (1.137, 0.412, 1.158)
C7: at (0.631, -0.724, -1.381); force (-1.440, 0.567, 1.526)
C8: at (0.471, -1.301, -2.641); force (0.540, -0.121, -0.542)
N9: at (0.446, -1.755, -3.698); force (-0.193, -0.395, -0.785)
H10: at (2.700, 1.932, 1.560); force (-1.679, -1.167, -0.455)
H11: at (-0.449, -0.899, 1.619); force (0.102, -0.573, 0.476)
H12: at (-1.568, 1.462, 2.050); force (0.320, -1.027, -1.231)
H13: at (-1.352, -1.227, -0.750); force (0.010, 0.011, -0.153)
H14: at (1.526, -0.180, -1.135); force (0.268, -0.080, -0.051)